## Geometry (calculated, gas phase, Å, at the energy minimum)

25
C11H8F3NO2
F 1.3510 -2.0121 -4.0815
H -1.5472 0.9257 -1.6893
H 0.0221 2.2435 1.3988
C -0.6580 1.7162 0.7351
C 1.3876 0.4844 -0.0547
F 2.9648 -2.3108 -2.6846
C 0.0854 0.9205 -0.2959
C 1.4246 -0.6020 -2.1973
H 1.8641 0.7294 0.8836
C -0.5369 0.5896 -1.4978
H 3.0651 -0.6188 -0.8147
C -0.9234 0.2616 2.5676
H -1.8620 -1.6278 2.7533
O -1.5116 0.8571 1.5304
C -3.2537 -0.1914 3.3440
H -1.3478 2.4158 0.2731
N -4.3435 0.1857 3.4100
C -1.8775 -0.6751 3.2846
F 2.9624 -0.5905 -3.9746
C 2.0584 -0.2754 -1.0031
C 2.1734 -1.3842 -3.2360
C 0.1279 -0.1704 -2.4508
H -0.3561 -0.4277 -3.3808
H -1.4942 -0.8434 4.2871
O 0.2248 0.4000 2.8936
SMILES: N#CCC(=O)OCc1ccc(C(F)(F)F)cc1

22
C7H10O4S
C -0.6801 0.4157 -0.2199
C -1.6003 0.3135 -1.4224
H 0.4265 -1.6578 -1.7892
H -0.8324 1.3471 0.3174
H 2.7493 -0.3123 -0.5646
O 1.6265 1.7628 1.3484
H 0.9683 1.2883 -1.2205
H -3.3666 -0.5049 0.5823
S -1.0221 -0.9824 0.8905
C 0.7020 0.2930 -0.8601
H 1.6113 -1.2322 0.3911
C 0.3982 -0.6009 -2.0593
O -0.9385 -0.2665 -2.4541
O -2.7426 0.6602 -1.5048
C 2.0985 0.6687 1.1840
O 2.9676 0.1083 2.0445
C 1.8242 -0.2326 0.0115
H 1.0496 -0.4223 -2.9104
C -2.6821 -0.5313 1.4247
H 3.0985 0.7473 2.7564
H -2.6654 0.4353 1.9228
H -2.9903 -1.2969 2.1318
SMILES: CS[C@@H]1C(=O)OC[C@@H]1CC(=O)O

24
C10H10O3S
O 0.4116 0.7699 1.6301
H 2.6652 1.5017 -2.8917
H 2.9377 0.5267 -5.3259
H -0.2661 -1.5292 -0.6436
C 2.1876 0.6006 -3.2461
O -0.8470 -1.1015 1.7068
H -2.9327 2.2366 3.0756
C 1.3615 -0.1575 -2.4501
C -2.3528 0.1141 3.1458
H -1.4090 -1.7677 3.5211
C 2.3341 0.0763 -4.5543
C -0.0371 -0.2135 1.0928
S 0.7644 -1.5222 -3.3185
C 1.0173 0.1166 -1.0751
C 1.6170 -1.0737 -4.7318
H -3.2402 -0.2178 2.6179
C -1.1709 -0.8069 3.0724
H 1.4566 1.0075 -0.6403
H -0.3169 -0.3612 3.5767
C 0.2140 -0.6244 -0.2976
O -2.5960 0.6462 4.4455
H 1.5440 -1.6800 -5.6184
H -1.1681 1.9209 3.5048
C -2.1743 1.5387 3.4038
SMILES: O=C(/C=C/c1cccs1)OC[C@@H]1CO1

24
C10H10O3S
C -1.5612 2.6660 -0.9973
H -0.4838 1.4645 -2.3946
C 0.5697 0.5805 -0.2918
C 1.6478 0.2912 0.6604
H -3.4449 3.7478 -1.3655
C -2.3796 3.7421 -1.5516
O -0.3217 -0.1525 -0.6551
C 0.1777 -2.7047 0.7059
C 0.9082 -4.5465 1.9140
S 2.0539 -3.3570 2.3210
C 1.9137 -0.8609 1.3107
H 0.1387 3.1284 -2.1863
H -2.0402 1.9004 -0.4001
H 2.3050 1.1279 0.8464
C 1.2877 -2.1660 1.3237
O 0.7007 1.8467 -0.7422
O -1.5603 3.9654 -0.4040
C -0.0338 -4.0607 1.0458
H 0.9803 -5.5377 2.3286
H 2.7815 -0.8036 1.9600
H -2.0502 4.2474 -2.4514
H -0.8502 -4.6548 0.6656
C -0.2946 2.2678 -1.6842
H -0.4445 -2.1316 0.0417
SMILES: O=C(/C=C\c1cccs1)OC[C@@H]1CO1

30
C13H11BrO4S
O 0.3136 -2.2742 0.8681
H 3.2754 0.2568 -0.4091
H 0.4656 3.0947 1.3256
H 4.3945 1.0191 0.7685
C 3.4188 1.0765 0.2899
Br -2.0496 4.0848 0.2474
H 0.4948 -4.1249 1.6447
H -3.5796 2.3726 -1.1542
C 0.1257 -0.0605 0.1230
H 2.0490 -3.3173 1.2876
H 1.0746 -3.9833 -0.0412
H -3.3656 -1.7314 -2.3594
C -3.0615 1.4260 -1.1696
H -4.5600 0.4464 -2.3141
C -3.6057 0.3476 -1.8168
O 1.7937 -1.5718 -0.6702
C 1.0392 -3.5118 0.9373
C 0.8545 -1.3704 0.0590
C -1.1970 2.4025 0.1699
H 3.2839 2.0446 -0.1845
O 2.3528 -0.4035 2.1400
O 2.3512 2.0657 2.4405
C -1.1315 0.0678 -0.5277
H -1.2070 -1.9763 -1.2288
C -1.8122 1.3184 -0.5120
C 0.0147 2.2723 0.7907
C -2.9292 -0.8897 -1.8416
C -1.7216 -1.0263 -1.2113
S 2.2414 0.9167 1.5922
C 0.6771 1.0287 0.7562
SMILES: COC(=O)c1c(S(C)(=O)=O)cc(Br)c2ccccc12